One bond to hydrogen stretched or pressed: computed positions (Å) and forces (kcal/mol/Å, ±0.2); atoms in the order of the SMILES, hydrogens last

molecule,bond,relaxed length (Å),length (Å),"force on H, away from its neighbour (kcal/mol/Å)",energy above the relaxed shape (kcal/mol)
CS(=O)(=O)[C@H]1CCC=C1O,C7–H18,1.090,1.003,85.1,3.4
CC(=O)O[C@H]1CCC[C@@H](P(C)(C)=O)C1,C12–H29,1.090,1.002,85.9,3.4
O=C(CCCl)O/N=C\c1cccs1,C8–H18,1.084,0.953,153.7,8.8
C[Si](C)(C)[C@H]1C[C@@H]1/C=C\Br,C1–H13,1.092,0.962,144.9,8.3
C=C[C@H](S/C=C/CCl)S(C)(=O)=O,C7–H19,1.085,0.998,87.9,3.5
COc1ccc([C@H]2CC[C@@H](SC)C2=O)cc1,C9–H25,1.088,1.415,-102.8,22.8

CS(=O)(=O)[C@H]1CCC=C1O

atom,x (Å),y (Å),z (Å),Fx (kcal/mol/Å),Fy (kcal/mol/Å),Fz (kcal/mol/Å)
C1,-1.401,-0.457,-1.492,0.0,-0.2,-0.1
S2,-0.098,0.726,-1.628,-0.3,1.2,-0.3
O3,0.881,0.201,-2.550,0.0,-0.1,0.0
O4,-0.678,2.013,-1.870,0.2,-0.7,0.1
C5,0.698,0.723,-0.031,0.4,0.1,-0.5
C6,-0.215,1.061,1.156,-0.4,-0.3,-0.8
C7,-0.364,-0.246,1.968,-12.7,-13.4,-78.2
C8,0.665,-1.167,1.378,0.3,-0.7,-1.3
C9,1.235,-0.646,0.289,-0.2,-0.3,0.0
O10,2.188,-1.221,-0.475,0.2,0.3,-0.4
H11,-2.106,-0.130,-0.732,-0.2,0.1,0.1
H12,-1.880,-0.470,-2.468,0.0,-0.1,0.0
H13,-0.981,-1.430,-1.254,0.0,0.0,0.0
H14,1.495,1.454,-0.192,0.0,0.0,0.1
H15,-1.167,1.476,0.831,0.0,0.2,-0.2
H16,0.271,1.825,1.757,0.1,0.0,0.2
H17,-1.367,-0.670,1.875,-0.8,-0.5,-2.0
H18,-0.214,-0.081,2.946,13.2,14.6,82.8
H19,0.899,-2.145,1.770,0.0,0.2,-0.1
H20,2.131,-0.834,-1.361,0.1,-0.2,0.2

CC(=O)O[C@H]1CCC[C@@H](P(C)(C)=O)C1

atom,x (Å),y (Å),z (Å),Fx (kcal/mol/Å),Fy (kcal/mol/Å),Fz (kcal/mol/Å)
C1,3.082,-3.538,-0.768,0.3,0.4,0.5
C2,1.836,-2.855,-0.286,-0.4,-0.4,-0.2
O3,0.717,-3.288,-0.399,0.4,0.2,0.1
O4,2.130,-1.680,0.298,-0.2,0.4,0.2
C5,1.009,-0.917,0.792,0.5,-0.7,0.4
C6,1.548,0.031,1.841,-0.1,0.4,-0.5
C7,0.420,0.906,2.376,0.5,0.3,0.0
C8,-0.271,1.669,1.249,0.0,-0.4,-0.1
C9,-0.791,0.713,0.171,-0.3,-0.6,-0.1
P10,-1.524,1.645,-1.208,1.2,1.9,-1.1
C11,-2.233,0.404,-2.306,0.3,-1.0,0.4
C12,-2.960,2.482,-0.510,48.3,52.1,-38.9
O13,-0.566,2.555,-1.870,0.2,-0.4,0.0
C14,0.346,-0.173,-0.352,-0.6,0.1,-0.8
H15,3.758,-3.700,0.069,-0.2,0.1,-0.2
H16,3.592,-2.899,-1.485,0.0,-0.1,0.0
H17,2.820,-4.483,-1.227,-0.1,-0.4,-0.2
H18,0.298,-1.616,1.237,-0.1,0.0,0.0
H19,2.320,0.655,1.384,-0.2,-0.1,0.1
H20,2.016,-0.538,2.643,0.1,-0.2,0.3
H21,0.811,1.607,3.114,0.0,-0.1,-0.1
H22,-0.313,0.279,2.890,-0.1,-0.1,0.2
H23,0.434,2.363,0.784,0.0,0.1,-0.1
H24,-1.088,2.266,1.656,-0.3,0.2,0.2
H25,-1.577,0.076,0.597,0.2,0.2,0.0
H26,-1.432,-0.148,-2.795,-0.3,0.3,0.3
H27,-2.816,0.914,-3.070,-0.3,0.3,-0.4
H28,-2.874,-0.292,-1.766,0.1,0.2,-0.1
H29,-3.561,1.844,-0.024,-51.2,-54.9,41.7
H30,-3.515,2.950,-1.322,1.2,1.0,-0.8
H31,-2.628,3.263,0.171,0.9,0.7,-1.1
H32,1.090,0.455,-0.847,0.1,0.1,0.0
H33,-0.025,-0.897,-1.078,0.2,0.3,0.5

O=C(CCCl)O/N=C\c1cccs1

atom,x (Å),y (Å),z (Å),Fx (kcal/mol/Å),Fy (kcal/mol/Å),Fz (kcal/mol/Å)
O1,-2.086,-1.318,-2.001,0.0,-0.1,0.2
C2,-1.603,-1.055,-0.942,0.0,-0.1,-0.3
C3,-2.135,-1.466,0.406,0.0,-0.9,-0.4
C4,-3.395,-2.289,0.251,-0.2,0.1,-0.1
Cl5,-4.007,-2.768,1.857,0.0,0.0,0.1
O6,-0.464,-0.322,-0.752,0.2,0.3,-1.1
N7,0.120,0.113,-1.964,-2.4,-1.6,3.4
C8,1.160,0.816,-1.702,-66.9,-49.1,122.3
C9,1.768,1.197,-0.445,-2.2,-1.3,2.4
C10,2.901,1.977,-0.370,0.7,0.4,0.3
C11,3.316,2.229,0.957,0.1,0.0,-0.8
C12,2.489,1.633,1.871,-0.3,-0.1,0.1
S13,1.214,0.773,1.132,0.4,0.2,-0.3
H14,-2.326,-0.570,0.996,-0.1,0.6,0.4
H15,-1.364,-2.029,0.932,0.0,0.1,-0.1
H16,-4.181,-1.727,-0.241,0.1,0.0,0.1
H17,-3.210,-3.198,-0.310,0.1,-0.1,0.0
H18,1.595,1.133,-2.488,70.5,51.5,-126.5
H19,3.406,2.350,-1.248,0.1,0.1,0.0
H20,4.178,2.818,1.224,0.0,-0.1,0.0
H21,2.566,1.658,2.945,0.1,0.0,0.1

C[Si](C)(C)[C@H]1C[C@@H]1/C=C\Br

atom,x (Å),y (Å),z (Å),Fx (kcal/mol/Å),Fy (kcal/mol/Å),Fz (kcal/mol/Å)
C1,1.584,-1.715,0.664,-38.7,-96.7,-90.5
Si2,-0.105,-1.318,-0.022,-0.4,-2.2,-1.1
C3,-0.607,-2.608,-1.276,-0.2,-0.4,0.1
C4,-1.356,-1.271,1.367,0.3,0.0,-0.2
C5,-0.043,0.346,-0.848,-0.4,0.8,0.2
C6,-1.254,1.238,-0.949,0.6,-0.1,0.0
C7,-0.147,1.615,-0.005,0.2,-0.1,-0.6
C8,0.722,2.743,-0.352,0.2,0.4,0.7
C9,1.394,3.530,0.486,-0.3,-0.3,-0.3
Br10,1.350,3.329,2.363,0.0,0.1,-0.2
H11,2.333,-1.752,-0.127,-1.1,-1.7,-1.6
H12,1.588,-2.682,1.171,-0.9,-1.0,-2.2
H13,1.861,-1.048,1.299,41.3,100.8,95.6
H14,0.087,-2.630,-2.117,0.3,0.1,-0.1
H15,-1.603,-2.406,-1.671,-0.3,0.0,-0.1
H16,-0.618,-3.606,-0.832,-0.1,0.5,0.0
H17,-2.357,-1.033,1.005,0.0,0.1,0.1
H18,-1.407,-2.247,1.853,0.0,0.1,-0.1
H19,-1.088,-0.540,2.131,-0.1,0.2,0.2
H20,0.649,0.442,-1.679,-0.1,-0.1,-0.1
H21,-1.366,1.839,-1.840,-0.1,0.0,0.1
H22,-2.181,0.900,-0.511,-0.3,0.0,0.1
H23,-0.339,1.485,1.051,0.0,-0.1,0.1
H24,0.842,2.958,-1.409,0.0,0.0,-0.2
H25,2.022,4.344,0.165,0.1,0.0,0.2

C=C[C@H](S/C=C/CCl)S(C)(=O)=O

atom,x (Å),y (Å),z (Å),Fx (kcal/mol/Å),Fy (kcal/mol/Å),Fz (kcal/mol/Å)
C1,1.461,0.427,-2.866,0.2,0.0,0.4
C2,1.904,0.098,-1.654,0.3,-0.3,0.2
C3,1.050,-0.108,-0.438,0.3,0.1,-0.1
S4,-0.708,0.165,-0.747,0.0,0.0,-0.1
C5,-1.420,-0.752,0.569,-0.9,-0.8,0.1
C6,-2.545,-1.448,0.387,-0.5,0.4,-2.1
C7,-3.249,-2.108,1.518,-42.5,-8.5,-72.4
Cl8,-3.399,-3.871,1.218,0.1,-0.4,-0.1
S9,1.677,0.919,0.917,-0.1,0.1,-0.7
C10,1.397,2.576,0.385,0.6,0.2,-0.2
O11,3.091,0.693,0.987,0.3,-0.1,0.0
O12,0.862,0.670,2.072,-0.4,-0.2,0.7
H13,2.159,0.556,-3.680,0.1,0.0,-0.1
H14,0.411,0.557,-3.083,-0.3,0.0,-0.1
H15,2.964,-0.032,-1.473,-0.3,0.1,-0.1
H16,1.195,-1.116,-0.040,-0.1,0.1,-0.1
H17,-0.950,-0.646,1.538,0.2,0.2,0.2
H18,-2.987,-1.541,-0.597,0.3,0.2,0.1
H19,-2.752,-1.994,2.376,43.9,8.9,75.6
H20,-4.265,-1.741,1.633,-0.6,-0.1,-1.4
H21,0.331,2.738,0.263,-0.3,0.1,0.0
H22,1.939,2.749,-0.540,-0.1,-0.1,0.2
H23,1.795,3.197,1.184,0.0,0.1,0.1

COc1ccc([C@H]2CC[C@@H](SC)C2=O)cc1

atom,x (Å),y (Å),z (Å),Fx (kcal/mol/Å),Fy (kcal/mol/Å),Fz (kcal/mol/Å)
C1,4.683,-1.828,1.900,-0.5,0.2,0.4
O2,3.556,-2.256,1.163,-0.3,0.3,-0.3
C3,2.621,-1.312,0.869,-0.6,-0.5,-0.3
C4,2.708,0.025,1.235,0.2,0.7,0.4
C5,1.680,0.901,0.878,-0.3,-0.3,-0.1
C6,0.573,0.470,0.163,0.8,-0.5,-0.1
C7,-0.519,1.419,-0.237,-1.8,0.2,0.9
C8,-0.692,1.657,-1.743,-1.2,-1.5,-7.1
C9,-2.164,2.058,-1.901,-27.2,-10.2,-76.6
C10,-2.901,1.164,-0.905,-2.7,-1.0,-7.0
S11,-3.100,-0.483,-1.652,-0.3,0.2,0.5
C12,-3.909,-1.359,-0.303,0.0,0.1,-0.4
C13,-1.916,1.008,0.242,1.5,0.1,0.8
O14,-2.197,0.637,1.357,-0.2,0.6,-1.7
C15,0.503,-0.882,-0.195,-0.8,0.5,-0.5
C16,1.509,-1.763,0.150,1.3,-0.2,0.6
H17,5.248,-1.071,1.354,0.2,0.2,-0.2
H18,5.299,-2.708,2.043,0.3,-0.3,0.0
H19,4.388,-1.427,2.872,0.1,0.0,0.0
H20,3.552,0.400,1.792,-0.2,-0.2,-0.1
H21,1.753,1.940,1.172,0.1,0.2,0.1
H22,-0.342,2.383,0.254,0.2,0.1,0.2
H23,-0.008,2.414,-2.120,-0.3,0.1,-0.2
H24,-0.495,0.730,-2.283,0.1,0.7,0.8
H25,-2.642,1.912,-3.225,33.9,10.9,96.4
H26,-2.304,3.100,-1.605,-2.3,-0.7,-6.7
H27,-3.869,1.530,-0.574,-0.3,0.5,-0.1
H28,-4.865,-0.896,-0.068,-0.1,-0.1,0.0
H29,-4.077,-2.373,-0.658,0.0,0.0,0.1
H30,-3.281,-1.376,0.583,0.3,-0.2,0.4
H31,-0.357,-1.243,-0.746,0.1,-0.1,-0.1
H32,1.458,-2.808,-0.120,-0.1,0.1,0.0